Computed enthalpies of isomers (gas phase, 298.15 K, ±0.2 kcal/mol):

C16H17N3O2

isomer: relative enthalpy (kcal/mol)
- NC(=O)O[C@H]1CCCC[C@@H]1C#Cc1cccc2c[nH]nc12: 0.0
- NC(=O)O[C@H]1CCCC[C@H]1C#Cc1cccc2c[nH]nc12: 0.3

C7H14N2O3

- CO/C(CCC(=O)O)=N/CCN: 0.0
- CO/C(CCC(=O)O)=N\CCN: 5.3

C11H14O2S2

- C=C[C@H](OC/C=C/[S@@](C)=O)c1cccs1: 0.0
- C=C[C@H](OC/C=C/[S@](C)=O)c1cccs1: 0.5
- C=C[C@H](OC/C=C\[S@@](C)=O)c1cccs1: 1.7
- C=C[C@H](OC/C=C\[S@](C)=O)c1cccs1: 3.1